A relaxed molecule: calculated positions (Å); atoms in no particular order

atom x y z
H1 -1.747 -1.166 -2.422
C2 -2.716 1.949 -2.262
C3 2.482 -1.364 2.233
C4 3.040 -0.414 3.240
C5 -1.483 -0.326 -1.789
H6 -0.309 0.354 -0.198
H7 2.868 -2.379 2.243
H8 -3.063 3.978 -1.823
C9 1.037 -1.998 0.359
C10 -2.146 0.907 -2.036
C11 -0.559 -0.494 -0.820
C12 -3.397 3.213 -2.521
C13 0.105 -1.755 -0.589
H14 2.864 -0.773 4.256
H15 1.453 -2.997 0.416
H16 -4.475 3.100 -2.412
H17 4.120 -0.311 3.123
H18 1.161 -0.034 1.310
H19 -3.194 3.561 -3.532
C20 1.549 -1.046 1.324
H21 -0.181 -2.571 -1.243
H22 2.590 0.572 3.142

Bonds of each atom but hydrogen, with their lengths:
C2: C10 1.209, C12 1.459
C3: C4 1.493, H7 1.086, C20 1.341
C4: C3 1.493, H14 1.092, H17 1.091, H22 1.088
C5: H1 1.084, C10 1.422, C11 1.349
C9: C13 1.351, H15 1.084, C20 1.449
C10: C2 1.209, C5 1.422
C11: C5 1.349, H6 1.081, C13 1.444
C12: C2 1.459, H8 1.088, H16 1.089, H19 1.088
C13: C9 1.351, C11 1.444, H21 1.084
C20: C3 1.341, C9 1.449, H18 1.084

Double bonds: C3=C20, C5=C11, C9=C13
Triple bond: C2#C10

SMILES: CC#C/C=C/C=C\C=C\C

Atoms in the order of the SMILES: C12, C2, C10, C5, C11, C13, C9, C20, C3, C4